# Computed enthalpies of isomers (isolated molecules, 298.15 K)

## C9H15FO (±0.9 kJ/mol)

isomer: enthalpy above the lowest of these (kJ/mol)
CC(C)[C@@H]1C[C@H](F)CCC1=O: 2.9
CC(C)[C@@H]1C[C@@H](F)CCC1=O: 0.0

## C13H17N (±1 kJ/mol)

CC(C)/N=C\C=C/Cc1ccccc1: 24.2
CC(C)/N=C\C=C\Cc1ccccc1: 13.2
CC(C)/N=C/C=C\Cc1ccccc1: 7.5
CC(C)/N=C/C=C/Cc1ccccc1: 0.0

## C17H27N3O4 (±1.4 kJ/mol)

O=C(O[C@@H]1C[C@H]2[C@@H]3CCC[C@@H]3CC[C@H]2N1)N1C[C@H]2COCN[C@@H]2O1: 46.2
O=C(O[C@@H]1C[C@H]2[C@@H]3CCC[C@@H]3CC[C@H]2N1)N1C[C@@H]2COCN[C@H]2O1: 24.7
O=C(O[C@@H]1C[C@H]2[C@@H]3CCC[C@@H]3CC[C@H]2N1)N1C[C@@H]2COCN[C@@H]2O1: 2.2
O=C(O[C@@H]1C[C@@H]2[C@H]3CCC[C@H]3CC[C@@H]2N1)N1C[C@@H]2COCN[C@@H]2O1: 0.0

## C4H9NS (±0.7 kJ/mol)

CS[C@@H]1N[C@@H]1C: 7.2
CS[C@@H]1N[C@H]1C: 0.0

## C10H18 (±0.8 kJ/mol)

C[C@@]12CCCC[C@H]1CCC2: 6.7
C[C@@]12CCCC[C@@H]1CCC2: 0.0

## C14H25N3O5S2 (±1.4 kJ/mol)

CC[C@@H]1CC[C@@H](C(=O)O[C@H]2N[C@@H]3[C@H](CSC[C@H]3S(N)(=O)=O)N2)CO1: 29.9
CC[C@@H]1CC[C@@H](C(=O)O[C@@H]2N[C@@H]3[C@H](CSC[C@H]3S(N)(=O)=O)N2)CO1: 12.6
CC[C@@H]1CC[C@@H](C(=O)O[C@H]2N[C@@H]3[C@H](CSC[C@@H]3S(N)(=O)=O)N2)CO1: 8.2
CC[C@@H]1CC[C@@H](C(=O)O[C@H]2N[C@H]3[C@H](CSC[C@H]3S(N)(=O)=O)N2)CO1: 0.0